Distorted molecules: calculated positions (bohr), displacements from the relaxed shape (bohr), forces (hartree/bohr, ±0.00018) and work on the way back, half of force times distance (hartree); atoms in the order of the SMILES, hydrogens last

# C#CCC/C(=N\C)[N+](=O)[O-]

atom x y z dx dy dz Fx Fy Fz work
C1 0.832 2.319 -4.728 -0.011 0.073 -0.057 0.0473 -0.0123 0.1035 0.0037
C2 1.860 2.095 -2.560 0.074 0.042 0.045 -0.0622 0.0155 -0.1200 0.0047
C3 2.849 1.846 -0.055 -0.004 0.075 0.020 0.0157 -0.0588 -0.0219 0.0025
C4 1.652 -0.438 1.364 -0.039 0.033 0.005 0.0694 -0.0216 -0.0234 0.0018
C5 -0.960 -0.289 1.552 0.157 -0.045 -0.078 -0.1204 0.0195 0.0347 0.0112
N6 -2.923 -1.482 0.808 -0.028 -0.020 0.147 0.0487 -0.0175 -0.0370 0.0032
C7 -2.253 -3.543 -1.143 0.073 -0.038 -0.054 -0.0078 0.0176 0.0407 0.0017
N8 -1.945 1.788 3.388 -0.001 -0.056 -0.017 0.0142 0.0565 0.0547 0.0021
O9 -4.195 2.542 3.386 -0.067 0.021 0.020 0.0586 -0.0260 -0.0057 0.0023
O10 -0.222 2.743 4.945 0.062 0.035 0.168 -0.0532 -0.0340 -0.0528 0.0067
H11 -0.099 2.460 -6.497 -0.127 0.004 -0.005 0.0007 0.0008 -0.0026 0.0000
H12 4.856 1.489 -0.286 -0.030 0.010 -0.074 0.0049 -0.0016 0.0064 0.0003
H13 2.648 3.479 0.936 0.088 -0.022 -0.064 -0.0087 0.0467 0.0325 0.0019
H14 1.967 -2.280 0.330 -0.119 -0.065 -0.012 0.0076 0.0225 0.0086 0.0012
H15 2.582 -0.537 3.204 0.035 0.050 -0.019 -0.0064 -0.0018 -0.0006 0.0002
H16 -1.128 -4.961 -0.207 0.010 -0.020 -0.003 0.0032 -0.0069 0.0027 -0.0001
H17 -1.241 -2.853 -2.740 0.113 -0.075 0.012 0.0053 0.0109 -0.0104 0.0002
H18 -4.005 -4.337 -1.664 0.084 0.039 0.005 -0.0168 -0.0096 -0.0094 0.0009

Sum of the work: 0.0445 hartree. Energy above the relaxed shape: 0.0455 hartree

# N#CC/C(=C\c1ccco1)C1CC1

atom x y z dx dy dz Fx Fy Fz work
N1 -3.079 2.581 4.967 0.022 0.116 -0.134 0.0059 -0.0862 -0.0640 0.0006
C2 -2.931 0.772 3.559 0.024 -0.066 -0.090 -0.0026 0.1007 0.0694 0.0065
C3 -2.650 -1.250 1.733 0.077 -0.035 -0.070 -0.0088 -0.0001 0.0001 0.0003
C4 0.073 -1.475 0.777 0.118 -0.012 -0.066 -0.0384 0.0134 -0.0013 0.0023
C5 0.813 -0.309 -1.338 0.019 0.081 -0.039 0.0652 -0.0627 0.0479 0.0029
C6 -0.456 1.193 -2.929 0.049 -0.062 0.117 -0.0212 0.0697 -0.1195 0.0097
C7 0.243 2.158 -5.338 -0.055 -0.101 -0.057 0.0176 0.0012 0.0337 0.0015
C8 -1.772 3.840 -6.088 -0.063 0.032 0.115 0.0534 -0.0104 -0.0666 0.0057
C9 -3.646 3.655 -4.483 -0.066 0.014 -0.022 0.0483 -0.0442 0.0455 0.0024
O10 -2.772 2.048 -2.517 0.116 -0.049 0.010 -0.0574 0.0167 0.0181 0.0036
C11 1.689 -2.973 2.391 0.057 0.002 -0.114 0.0028 -0.0363 0.0168 0.0009
C12 4.474 -2.671 2.571 0.044 -0.108 -0.049 -0.0304 0.0532 -0.0018 0.0035
C13 2.735 -1.834 4.784 -0.072 -0.099 -0.012 0.0175 0.0360 -0.0426 0.0022
H14 -4.162 -0.941 0.339 -0.107 -0.086 0.057 0.0142 -0.0010 -0.0032 0.0008
H15 -3.231 -2.905 2.763 0.043 0.060 0.018 0.0036 -0.0146 0.0019 0.0003
H16 2.780 -0.848 -1.822 0.048 -0.093 0.016 -0.0137 0.0129 -0.0048 0.0010
H17 2.168 1.960 -6.165 0.061 0.035 -0.017 -0.0233 0.0018 0.0047 0.0007
H18 -1.645 4.725 -7.967 0.107 -0.177 -0.054 -0.0096 0.0012 0.0171 0.0011
H19 -5.439 4.331 -4.369 -0.011 -0.138 -0.056 -0.0445 0.0159 0.0087 0.0011
H20 1.025 -4.935 2.563 0.028 -0.036 -0.245 0.0016 0.0080 0.0028 0.0005
H21 5.634 -4.197 2.887 0.020 0.007 0.014 0.0219 -0.0324 0.0017 -0.0001
H22 5.187 -1.099 1.441 -0.049 -0.001 -0.012 0.0053 -0.0083 0.0064 0.0002
H23 2.603 0.265 4.858 0.113 -0.004 -0.164 -0.0031 -0.0219 0.0071 0.0007
H24 2.928 -2.853 6.463 0.049 -0.046 -0.066 -0.0043 -0.0128 0.0218 0.0005

Sum of the work: 0.0489 hartree. Energy above the relaxed shape: 0.0479 hartree